## Bond strengths, computed (gas phase, 298.15 K, ±2 kJ/mol)

### O=C(C=CCO)CO

bond: radicals formed | bond dissociation enthalpy (kJ/mol)
C-H: O=C([C]=CCO)CO + [H] | 463
O-H: [O]CC(=O)C=CCO + [H] | 454
C-H: O=C(C=[C]CO)CO + [H] | 449
O-H: [O]CC=CC(=O)CO + [H] | 442
C-C: O=[C]CO + [CH]=CCO | 418
C-C: [CH]=CC(=O)CO + [CH2]O | 412
C-O: [CH2]C(=O)C=CCO + [OH] | 379
C-C: O=[C]C=CCO + [CH2]O | 346
C-H: O=C([CH]O)C=CCO + [H] | 335
C-O: [CH2]C=CC(=O)CO + [OH] | 320
C-H: O=C(C=C[CH]O)CO + [H] | 285

### CN=NCc1ccc(C)cc1

C-H: CN=NCc1[c]cc(C)cc1 + [H] | 472
C-H: CN=NCc1c[c]c(C)cc1 + [H] | 471
C-C: CN=NCc1cc[c]cc1 + [CH3] | 432
C-C: [CH2]N=NC + Cc1cc[c]cc1 | 379
C-H: [CH2]c1ccc(CN=NC)cc1 + [H] | 374
C-H: [CH2]N=NCc1ccc(C)cc1 + [H] | 372
C-H: CN=N[CH]c1ccc(C)cc1 + [H] | 323
C-N: [CH3] + Cc1ccc(CN=[N])cc1 | 221
C-N: CN=[N] + [CH2]c1ccc(C)cc1 | 172

### COP(=O)(OC)Oc1ncccc1[N+](=O)[O-]

C-H: COP(=O)(OC)Oc1ncc[c]c1[N+](=O)[O-] + [H] | 483
C-H: COP(=O)(OC)Oc1nc[c]cc1[N+](=O)[O-] + [H] | 482
O-P: C[O] + CO[P](=O)Oc1ncccc1[N+](=O)[O-] | 476
C-H: COP(=O)(OC)Oc1n[c]ccc1[N+](=O)[O-] + [H] | 455
C-O: COP([O])(=O)OC + O=[N+]([O-])c1[c]nccc1 | 428
C-H: [CH2]OP(=O)(OC)Oc1ncccc1[N+](=O)[O-] + [H] | 420
O-P: CO[P](=O)OC + [O]c1ncccc1[N+](=O)[O-] | 415
C-O: [CH3] + COP([O])(=O)Oc1ncccc1[N+](=O)[O-] | 393
C-N: COP(=O)(OC)Oc1[c]cccn1 + O=[N+][O-] | 288

### COC(=O)c1nc(S(C)(=O)=O)c[nH]1

C-H: COC(=O)c1nc(S(C)(=O)=O)[c][nH]1 + [H] | 515
C-C: CO[C]=O + CS(=O)(=O)c1c[nH][c]n1 | 469
C-H: [CH2]S(=O)(=O)c1c[nH]c(C(=O)OC)n1 + [H] | 438
N-H: COC(=O)C1=NC(S(C)(=O)=O)=C[N]1 + [H] | 437
C-O: C[O] + CS(=O)(=O)c1c[nH]c([C]=O)n1 | 429
C-H: [CH2]OC(=O)c1nc(S(C)(=O)=O)c[nH]1 + [H] | 418
C-O: [CH3] + CS(=O)(=O)c1c[nH]c(C([O])=O)n1 | 383
C-S: COC(=O)c1n[c]c[nH]1 + C[S](=O)=O | 361
C-S: COC(=O)c1nc([S](=O)=O)c[nH]1 + [CH3] | 309

### CC(C)COC(=O)c1cccc(C#N)c1

C-C: CC(C)COC(=O)c1c[c]ccc1 + [C]#N | 558
C-H: CC(C)COC(=O)c1[c]c(C#N)ccc1 + [H] | 483
C-H: CC(C)COC(=O)c1cc[c]c(C#N)c1 + [H] | 480
C-H: CC(C)COC(=O)c1[c]ccc(C#N)c1 + [H] | 479
C-H: CC(C)COC(=O)c1c[c]cc(C#N)c1 + [H] | 476
C-C: CC(C)CO[C]=O + N#Cc1c[c]ccc1 | 450
C-H: [CH2]C(C)COC(=O)c1cccc(C#N)c1 + [H] | 430
C-O: CC(C)C[O] + N#Cc1cccc([C]=O)c1 | 425
C-H: CC(C)[CH]OC(=O)c1cccc(C#N)c1 + [H] | 412
C-H: C[C](C)COC(=O)c1cccc(C#N)c1 + [H] | 409
C-O: [CH2]C(C)C + N#Cc1cccc(C([O])=O)c1 | 385
C-C: [CH3] + C[CH]COC(=O)c1cccc(C#N)c1 | 374
C-C: C[CH]C + [CH2]OC(=O)c1cccc(C#N)c1 | 372

### CSc1cc(N)n[nH]1

C-H: CSc1[c]c(N)n[nH]1 + [H] | 506
C-N: CSc1c[c]n[nH]1 + [NH2] | 455
C-H: [CH2]Sc1cc(N)n[nH]1 + [H] | 399
C-S: C[S] + Nc1c[c][nH]n1 | 387
N-H: CSc1cc([NH])n[nH]1 + [H] | 379
N-H: CSC1=CC(N)=N[N]1 + [H] | 373
C-S: [CH3] + Nc1cc([S])[nH]n1 | 258

### COC(=O)C1CC(S)CO1

C-O: C[O] + O=[C]C1CC(S)CO1 | 418
C-H: [CH2]OC(=O)C1CC(S)CO1 + [H] | 417
C-H: COC(=O)C1[CH]C(S)CO1 + [H] | 406
C-H: COC(=O)C1CC(S)[CH]O1 + [H] | 391
C-H: COC(=O)C1C[C](S)CO1 + [H] | 389
C-O: [CH3] + [O]C(=O)C1CC(S)CO1 | 370
S-H: COC(=O)C1CC([S])CO1 + [H] | 367
C-C: CO[C]=O + SC1C[CH]OC1 | 361
C-H: COC(=O)[C]1CC(S)CO1 + [H] | 354
C-S: COC(=O)C1C[CH]CO1 + [SH] | 304

### CCCC(C)CC(=O)O

C-O: CCCC(C)C[C]=O + [OH] | 458
O-H: CCCC(C)CC([O])=O + [H] | 457
C-H: [CH2]C(CCC)CC(=O)O + [H] | 425
C-H: [CH2]CCC(C)CC(=O)O + [H] | 425
C-H: CC[CH]C(C)CC(=O)O + [H] | 417
C-H: C[CH]CC(C)CC(=O)O + [H] | 411
C-H: CCC[C](C)CC(=O)O + [H] | 407
C-H: CCCC(C)[CH]C(=O)O + [H] | 392
C-C: [CH2]C(C)CCC + O=[C]O | 390
C-C: [CH3] + [CH2]CC(C)CC(=O)O | 371
C-C: [CH2]C + [CH2]C(C)CC(=O)O | 370
C-C: CCC[CH]CC(=O)O + [CH3] | 370
C-C: [CH2]CC + C[CH]CC(=O)O | 366
C-C: C[CH]CCC + [CH2]C(=O)O | 353